Geometry and vibrations of C=CO[C@@H](/C=N\C1CC1)c1snnc1N(/C=N/O)C(C)=O, C12H15N5O3S, computed (gas phase, Å, at the energy minimum)

36
C=CO[C@@H](/C=N\C1CC1)c1snnc1N(/C=N/O)C(C)=O
H -2.92 -0.12 -1.25
C 1.07 -0.91 0.52
H 2.71 0.16 1.51
N 2.10 -0.16 -3.20
H 0.01 -1.07 0.70
S 2.70 -0.86 -1.79
H 0.30 2.73 -2.50
O -2.79 -2.50 -1.22
H -0.98 0.59 1.28
H -0.14 3.47 1.95
C 1.27 -0.57 -0.93
C 1.98 -4.38 0.47
C -1.07 1.84 3.11
N -1.62 -1.75 -1.36
H 0.38 -3.13 -0.20
C -0.91 2.71 1.91
N 1.00 1.14 1.97
C 0.41 0.05 -1.79
C 1.63 0.20 1.39
C -1.91 -0.51 -1.36
H -1.77 2.94 1.31
H -0.43 2.02 3.95
N 0.90 0.25 -3.05
C -1.26 1.81 -1.36
O -2.41 2.12 -1.14
O 1.81 -2.07 0.87
C -0.41 1.29 1.87
C 1.32 -3.23 0.33
H -2.48 -3.40 -1.32
H 0.65 2.56 -0.78
H -2.06 1.46 3.34
N -0.91 0.45 -1.49
C -0.13 2.78 -1.50
H 2.92 -4.43 1.00
H 1.56 -5.28 0.05
H -0.53 3.78 -1.32

Frequencies (harmonic, cm-1): 24, 31, 38, 66, 76, 81, 85, 92, 102, 105, 122, 137, 152, 159, 172, 195, 212, 277, 290, 318, 329, 355, 364, 391, 394, 430, 454, 498, 530, 540, 577, 593, 610, 611, 646, 695, 702, 733, 760, 780, 828, 839, 853, 865, 893, 934, 939, 965, 970, 973, 976, 1005, 1009, 1057, 1063, 1080, 1088, 1100, 1121, 1124, 1184, 1187, 1199, 1209, 1232, 1233, 1271, 1298, 1302, 1320, 1348, 1356, 1391, 1407, 1410, 1420, 1441, 1443, 1464, 1476, 1487, 1505, 1565, 1699, 1700, 1710, 1775, 3053, 3072, 3117, 3130, 3140, 3153, 3159, 3165, 3177, 3179, 3204, 3248, 3259, 3277, 3845
Zero-point energy: 715.5 kJ/mol
Entropy at 298.15 K (vibrations below 60 cm^-1 counted as 60): 644.9 J/(mol K)
Rotational constants (GHz): 0.335, 0.251, 0.228